Tautomeric equilibria (calculated, gas phase, 298.15 K, machine-learned potential, ±0.03 eV)

tautomer A,tautomer B,ΔH (A to B) (eV),ΔG (A to B) (eV)
CCCC(Br)C[N+](=O)[O-],CCCC(Br)C=[N+]([O-])O,0.503,0.495
C=CC=C(C(=O)CO)c1ccc([N+](=O)[O-])cc1,CC=CC(=C(O)C=O)c1ccc([N+](=O)[O-])cc1,-0.274,-0.282
C=CC=C(C(=O)CO)c1ccc([N+](=O)[O-])cc1,C=CC=C(C(O)=CO)c1ccc([N+](=O)[O-])cc1,0.282,0.250
C=CC=C(C(=O)CO)c1ccc([N+](=O)[O-])cc1,C=CC=C(c1ccc([N+](=O)[O-])cc1)C(O)C=O,0.220,0.220
C=CC=C(C(=O)CO)c1ccc([N+](=O)[O-])cc1,CCC=C(C(=O)C=O)c1ccc([N+](=O)[O-])cc1,-0.065,-0.100
CC(=O)OC(CCl)CC1CC1,C=C(O)OC(CCl)CC1CC1,1.204,1.223
CCOc1cc(C(N)=O)c(S(C)(=O)=O)cc1F,CCOc1cc(C(=N)O)c(S(C)(=O)=O)cc1F,0.587,0.608
COOc1ncccc1C(N)=O,COOc1ncccc1C(=N)O,0.563,0.575
OC=Cc1ccco1,O=CCc1ccco1,-0.051,-0.104